## Bond lengths and angles (calculated, gas phase, atoms numbered as in the SMILES, hydrogens last)

### O=S(=O)(N[C@H]1CNCC[C@@H]2CCCC[C@@H]21)c1ccccc1

| bond | length (Å) |
| --- | --- |
| O1=S2 | 1.427 |
| S2=O3 | 1.427 |
| S2-N4 | 1.621 |
| N4-C5 | 1.467 |
| C5-C6 | 1.536 |
| C6-N7 | 1.459 |
| N7-C8 | 1.464 |
| C8-C9 | 1.523 |
| C9-C10 | 1.535 |
| C10-C11 | 1.533 |
| C11-C12 | 1.526 |
| C12-C13 | 1.526 |
| C13-C14 | 1.527 |
| C14-C15 | 1.529 |
| S2-C16 | 1.769 |
| C16:C17 | 1.390 |
| C17:C18 | 1.392 |
| C18:C19 | 1.390 |
| C19:C20 | 1.393 |
| C20:C21 | 1.389 |
| C15-C5 | 1.530 |
| C21:C16 | 1.393 |
| C15-C10 | 1.541 |

| angle | value (degrees) |
| --- | --- |
| O1-S2-O3 | 122.1 |
| O1-S2-N4 | 107.5 |
| O1-S2-C16 | 106.8 |
| O3-S2-N4 | 106.1 |
| O3-S2-C16 | 107.6 |
| N4-S2-C16 | 105.8 |
| S2-N4-C5 | 120.2 |
| N4-C5-C6 | 108.2 |
| N4-C5-C15 | 109.3 |
| C6-C5-C15 | 115.5 |
| C5-C6-N7 | 109.9 |
| C6-N7-C8 | 116.7 |
| N7-C8-C9 | 113.3 |
| C8-C9-C10 | 115.5 |

### OB(O)ONc1cnnnc1S

| bond | length (Å) |
| --- | --- |
| O1-B2 | 1.353 |
| B2-O3 | 1.347 |
| B2-O4 | 1.402 |
| O4-N5 | 1.415 |
| N5-C6 | 1.399 |
| C6:C7 | 1.379 |
| C7:N8 | 1.339 |
| N8:N9 | 1.313 |
| N9:N10 | 1.328 |
| N10:C11 | 1.329 |
| C11-S12 | 1.751 |
| C11:C6 | 1.396 |

| angle | value (degrees) |
| --- | --- |
| O1-B2-O3 | 120.2 |
| O1-B2-O4 | 116.6 |
| O3-B2-O4 | 123.2 |
| B2-O4-N5 | 113.1 |
| O4-N5-C6 | 111.3 |
| N5-C6-C7 | 125.0 |
| N5-C6-C11 | 120.1 |
| C7-C6-C11 | 114.9 |
| C6-C7-N8 | 121.9 |
| C7-N8-N9 | 120.2 |
| N8-N9-N10 | 121.1 |
| N9-N10-C11 | 120.4 |
| N10-C11-S12 | 118.4 |
| N10-C11-C6 | 121.5 |

### C1CC[C@H]2COCNC[C@@H]2C1

| bond | length (Å) |
| --- | --- |
| C1-C2 | 1.521 |
| C2-C3 | 1.519 |
| C3-C4 | 1.533 |
| C4-C5 | 1.539 |
| C5-O6 | 1.413 |
| O6-C7 | 1.418 |
| C7-N8 | 1.428 |
| N8-C9 | 1.452 |
| C9-C10 | 1.539 |
| C10-C11 | 1.535 |
| C11-C1 | 1.521 |
| C10-C4 | 1.535 |

| angle | value (degrees) |
| --- | --- |
| C2-C1-C11 | 110.1 |
| C1-C2-C3 | 109.3 |
| C2-C3-C4 | 113.3 |
| C3-C4-C5 | 106.3 |
| C3-C4-C10 | 112.7 |
| C5-C4-C10 | 115.0 |
| C4-C5-O6 | 117.6 |
| C5-O6-C7 | 115.6 |
| O6-C7-N8 | 113.8 |
| C7-N8-C9 | 115.3 |
| N8-C9-C10 | 119.7 |
| C9-C10-C11 | 105.8 |
| C9-C10-C4 | 112.2 |
| C11-C10-C4 | 111.0 |

### C=CC/C(O)=C/C(=O)OC

| bond | length (Å) |
| --- | --- |
| C1=C2 | 1.331 |
| C2-C3 | 1.495 |
| C3-C4 | 1.498 |
| C4-O5 | 1.332 |
| C4=C6 | 1.354 |
| C6-C7 | 1.447 |
| C7=O8 | 1.227 |
| C7-O9 | 1.337 |
| O9-C10 | 1.432 |

| angle | value (degrees) |
| --- | --- |
| C1-C2-C3 | 123.8 |
| C2-C3-C4 | 114.8 |
| C3-C4-O5 | 112.4 |
| C3-C4-C6 | 124.3 |
| O5-C4-C6 | 123.3 |
| C4-C6-C7 | 119.9 |
| C6-C7-O8 | 124.7 |
| C6-C7-O9 | 113.3 |
| O8-C7-O9 | 122.0 |
| C7-O9-C10 | 114.8 |